Deprotonation enthalpies, calculated (isolated molecules, 298.15 K, ±2 kJ/mol):

C#CC1CCC(Br)C1

ion formed: atom, deprotonation enthalpy (kJ/mol)
[C-]#CC1CCC(Br)C1: C, 1565.3

C#CC1CCC(C#C)C1

[C-]#CC1CCC(C#C)C1: C, 1571.6

C#CC1CCC(C#N)C1

[C-]#CC1CCC(C#N)C1: C, 1546.7
C#CC1CC[C-](C#N)C1: C, 1553.9